Vibrations, calculated (gas phase, harmonic)

C#CCCC[S@@](C)=O, C6H10OS

Harmonic vibrations (cm^-1): 34, 49, 140, 148, 211, 230, 266, 337, 342, 379, 436, 544, 644, 649, 652, 704, 784, 868, 894, 947, 966, 1012, 1027, 1102, 1108, 1164, 1197, 1292, 1312, 1334, 1374, 1390, 1445, 1456, 1475, 1484, 1492, 2173, 3041, 3043, 3052, 3056, 3095, 3106, 3112, 3147, 3160, 3462
Zero-point energy: 3.988 eV
Entropy at 298.15 K (vibrations below 60 cm^-1 counted as 60): 407.1 J/(mol K)
Rotational constants (GHz): 3.235, 0.947, 0.833

C#CCCCc1ccc(C(F)(F)F)cc1, C12H11F3

Harmonic vibrations (cm^-1): 9, 30, 44, 59, 111, 129, 184, 216, 254, 304, 332, 354, 363, 407, 421, 447, 521, 543, 584, 598, 626, 645, 646, 650, 744, 751, 788, 818, 855, 860, 867, 922, 977, 993, 1021, 1034, 1038, 1090, 1094, 1128, 1176, 1178, 1204, 1205, 1207, 1238, 1299, 1336, 1345, 1359, 1359, 1383, 1385, 1450, 1482, 1490, 1498, 1560, 1629, 1669, 2172, 3042, 3048, 3051, 3087, 3096, 3103, 3175, 3183, 3207, 3213, 3462
Zero-point energy: 5.440 eV
Entropy at 298.15 K (vibrations below 60 cm^-1 counted as 60): 495.1 J/(mol K)
Rotational constants (GHz): 1.336, 0.274, 0.252

C#CCCCc1ccc(C)cc1, C12H14

Harmonic vibrations (cm^-1): 29, 35, 45, 79, 121, 168, 229, 285, 320, 346, 387, 397, 414, 464, 527, 570, 641, 646, 652, 714, 732, 787, 819, 844, 855, 863, 920, 963, 985, 1003, 1020, 1038, 1042, 1065, 1094, 1129, 1177, 1202, 1205, 1232, 1246, 1298, 1324, 1344, 1358, 1382, 1384, 1417, 1444, 1482, 1489, 1496, 1497, 1503, 1556, 1622, 1665, 2170, 3038, 3038, 3044, 3047, 3083, 3091, 3097, 3104, 3126, 3160, 3166, 3177, 3183, 3463
Zero-point energy: 6.046 eV
Entropy at 298.15 K (vibrations below 60 cm^-1 counted as 60): 458.0 J/(mol K)
Rotational constants (GHz): 1.904, 0.512, 0.448

C#CCCCc1ccco1, C9H10O

Harmonic vibrations (cm^-1): 32, 41, 101, 131, 220, 268, 340, 357, 428, 543, 611, 639, 641, 647, 694, 744, 790, 821, 858, 876, 900, 914, 940, 1013, 1026, 1039, 1089, 1111, 1164, 1187, 1210, 1244, 1274, 1311, 1354, 1383, 1385, 1426, 1478, 1482, 1494, 1553, 1646, 2172, 3048, 3049, 3055, 3091, 3100, 3111, 3257, 3268, 3292, 3464
Zero-point energy: 4.483 eV
Entropy at 298.15 K (vibrations below 60 cm^-1 counted as 60): 405.4 J/(mol K)
Rotational constants (GHz): 2.667, 0.832, 0.731